# Computed bond lengths and angles of CO[C@@H]1O[C@H](Cl)C[C@@H]1C (isolated molecules, atoms numbered as in the SMILES, hydrogens last)

bond    length (Å)
C1-O2   1.418
O2-C3   1.390
C3-O4   1.422
O4-C5   1.398
C5-Cl6  1.806
C5-C7   1.529
C7-C8   1.531
C8-C9   1.516
C8-C3   1.520
C1-H10  1.085
C1-H11  1.093
C1-H12  1.089
C3-H13  1.093
C5-H14  1.085
C7-H15  1.087
C7-H16  1.087
C8-H17  1.092
C9-H18  1.087
C9-H19  1.089
C9-H20  1.090

angle      value (degrees)
C1-O2-C3   112.9
O2-C3-O4   112.3
O2-C3-C8   108.9
O4-C3-C8   103.9
C3-O4-C5   108.8
O4-C5-Cl6  110.9
O4-C5-C7   107.4
Cl6-C5-C7  111.5
C5-C7-C8   103.0
C7-C8-C9   114.9
C7-C8-C3   100.3
C9-C8-C3   115.4